## Calculated conformers of C#CCOC(=O)CC1CCC1 (isolated molecules, atoms numbered as in the SMILES, hydrogens last, ±0.004 eV)

{"conformer": "1", "shape": "C2-C3-O4-C5 -178°; C3-O4-C5-O6 0°; O4-C5-C7-C8 177°; C5-C7-C8-C9 -174°", "delta_e_ev": 0.000}
{"conformer": "2", "shape": "C2-C3-O4-C5 -82°; C3-O4-C5-O6 -3°; O4-C5-C7-C8 175°; C5-C7-C8-C9 174°", "delta_e_ev": 0.007}
{"conformer": "3", "shape": "C2-C3-O4-C5 -180°; C3-O4-C5-O6 -1°; O4-C5-C7-C8 -72°; C5-C7-C8-C9 -64°", "delta_e_ev": 0.014}
{"conformer": "4", "shape": "C2-C3-O4-C5 -81°; C3-O4-C5-O6 -4°; O4-C5-C7-C8 -97°; C5-C7-C8-C9 -56°", "delta_e_ev": 0.017}
{"conformer": "5", "shape": "C2-C3-O4-C5 178°; C3-O4-C5-O6 0°; O4-C5-C7-C8 -177°; C5-C7-C8-C9 172°", "delta_e_ev": 0.032}